Reaction energies, calculated (isolated molecules, 298.15 K, machine-learned potential, ±0.02 eV)

| reaction | type | ΔH (eV) | Gibbs energy of reaction (eV) |
| --- | --- | --- | --- |
| NC(=O)c1ncc[nH]1 + O[N+](=O)[O-] -> NC(=O)c1nc([N+](=O)[O-])c[nH]1 + O | nitration of the aromatic ring with nitric acid | -1.179 | -1.122 |
| NC(=O)c1ncc[nH]1 + C -> Cc1ncc[nH]1 + NC=O | exchange of groups with methane | 0.552 | 0.417 |
| NC(=O)c1ncc[nH]1 + O -> N + O=C(O)c1ncc[nH]1 | hydrolysis of the C(=O)-N bond | 0.203 | 0.221 |
| NC(=O)c1ncc[nH]1 + ClCl -> NC(=O)c1ncc(Cl)[nH]1 + Cl | chlorination of the aromatic ring | -1.099 | -1.083 |
| NC(=O)c1ncc[nH]1 + ClCl -> NC(=O)c1nc(Cl)c[nH]1 + Cl | chlorination of the aromatic ring | -1.184 | -1.163 |
| NC(=O)c1ncc[nH]1 + O[N+](=O)[O-] -> NC(=O)c1ncc([N+](=O)[O-])[nH]1 + O | nitration of the aromatic ring with nitric acid | -1.121 | -1.062 |
| CC(=O)NCCl + ClCl -> CC(=O)NC(Cl)Cl + Cl | chlorination of a saturated carbon | -1.171 | -1.185 |
| CC(=O)NCCl + C -> CC + O=CNCCl | exchange of groups with methane | 0.388 | 0.347 |
| CC(=O)NCCl + O -> CC(=O)O + NCCl | hydrolysis of the C(=O)-N bond | -0.001 | -0.073 |
| CC(=O)NCCl + ClCl -> O=C(CCl)NCCl + Cl | chlorination of a saturated carbon | -1.190 | -1.180 |
| CC(=O)NCCl + O -> CC(=O)NCO + Cl | exchange of chlorine for hydroxyl | -0.014 | -0.003 |
| OCCC1OCOO1 + ClCl -> OCCC1OOC(Cl)O1 + Cl | chlorination of a saturated carbon | -1.442 | -1.404 |
| OCCC1OCOO1 + C -> CCC1OCOO1 + CO | exchange of groups with methane | 0.272 | 0.168 |
| OCCC1OCOO1 -> C=CC1OCOO1 + O | loss of water | 0.484 | -0.016 |
| OCCC1OCOO1 + ClCl -> OC(Cl)CC1OCOO1 + Cl | chlorination of a saturated carbon | -1.464 | -1.425 |
| OCCC1OCOO1 + C -> CC1OCOO1 + CCO | exchange of groups with methane | 0.132 | 0.024 |
| OCCC1OCOO1 -> O=CCC1OCOO1 + [H][H] | loss of hydrogen from the alcohol | 0.844 | 0.448 |
| NCCC(=O)CO + ClCl -> NCC(Cl)C(=O)CO + Cl | chlorination of a saturated carbon | -1.178 | -1.155 |
| NCCC(=O)CO -> NCCC(=O)C=O + [H][H] | loss of hydrogen from the alcohol | 1.037 | 0.651 |
| NCCC(=O)CO + CN -> CN=C(CO)CCN + O | imine formation with methylamine | 0.090 | 0.153 |
| NCCC(=O)CO + C#N -> N#CC(O)(CO)CCN | addition of hydrogen cyanide to the carbonyl group | -0.579 | -0.063 |
| NCCC(=O)CO + C -> CCO + NCCC=O | exchange of groups with methane | 0.475 | 0.383 |
| NCCC(=O)CO + C -> CC(=O)CO + CCN | exchange of groups with methane | 0.164 | 0.045 |
| NCCC(=O)CO + CO -> COC(O)(CO)CCN | addition of methanol to the carbonyl group | -0.481 | 0.119 |
| NCCC(=O)CO + NO -> NCCC(CO)=NO + O | oxime formation | -0.412 | -0.319 |
| N#CCCCC(=O)O + C -> C#N + CCCCC(=O)O | exchange of groups with methane | 0.462 | 0.432 |
| N#CCCCC(=O)O + C -> CC(=O)O + CCCC#N | exchange of groups with methane | 0.126 | 0.008 |
| N#CCCCC(=O)O + O -> NC(=O)CCCC(=O)O | addition of water to the C≡N bond | -0.750 | -0.281 |
| N#CCCCC(=O)O -> CCCC#N + O=C=O | loss of carbon dioxide | -0.268 | -0.733 |
| N#CCCCC(=O)O + ClCl -> N#CCC(Cl)CC(=O)O + Cl | chlorination of a saturated carbon | -1.213 | -1.185 |
| N#CCCCC(=O)O + CO -> COC(=O)CCCC#N + O | esterification with methanol | -0.220 | -0.164 |
| N#CCCCC(=O)O + CN -> CNC(=O)CCCC#N + O | condensation of the acid with methylamine | -0.312 | -0.288 |
| N#CCCCC(=O)O + ClCl -> N#CCCC(Cl)C(=O)O + Cl | chlorination of a saturated carbon | -1.060 | -1.036 |
| C#CCC(O)C(O)C=O + C#N -> C#CCC(O)C(O)C(O)C#N | addition of hydrogen cyanide to the carbonyl group | -0.634 | -0.138 |
| C#CCC(O)C(O)C=O -> C#CCC(O)=CC=O + O | loss of water | -0.142 | -0.613 |
| C#CCC(O)C(O)C=O + ClCl -> C#CCC(O)(Cl)C(O)C=O + Cl | chlorination of a saturated carbon | -1.407 | -1.367 |
| C#CCC(O)C(O)C=O + O -> C#CCC(O)C(O)C(O)O | hydration of the carbonyl group | -0.292 | 0.218 |
| C#CCC(O)C(O)C=O + CO -> C#CCC(O)C(O)C(O)OC | addition of methanol to the carbonyl group | -0.576 | -0.011 |
| C#CCC(O)C(O)C=O -> C#CCC(=O)C(O)C=O + [H][H] | loss of hydrogen from the alcohol | 0.828 | 0.436 |
| C#CCC(O)C(O)C=O -> C#CCC(O)C(=O)C=O + [H][H] | loss of hydrogen from the alcohol | 0.992 | 0.594 |
| C#CCC(O)C(O)C=O + C -> C#CCC + O=CC(O)CO | exchange of groups with methane | 0.301 | 0.200 |
| CSCCCBr -> C=CCSC + Br | loss of hydrogen bromide | 0.714 | 0.246 |
| CSCCCBr + ClCl -> CSCCC(Cl)Br + Cl | chlorination of a saturated carbon | -1.135 | -1.111 |
| CSCCCBr + C -> CBr + CCCSC | exchange of groups with methane | 0.214 | 0.137 |
| CSCCCBr + C -> CCBr + CCSC | exchange of groups with methane | 0.145 | 0.042 |
| CSCCCBr + N -> CSCCCN + Br | exchange of bromine for amino | 0.263 | 0.288 |
| CSCCCBr + Cl -> CSCCCCl + Br | exchange of bromine for chlorine | 0.095 | 0.090 |
| CSCCCBr + ClCl -> CSC(Cl)CCBr + Cl | chlorination of a saturated carbon | -1.306 | -1.278 |
| CSCCCBr + OO -> CS(=O)CCCBr + O | oxidation of the sulfur atom with hydrogen peroxide | -2.285 | -2.214 |
| C#CCSc1conn1 + C -> C#C + CCSc1conn1 | exchange of groups with methane | 0.202 | 0.201 |
| C#CCSc1conn1 + ClCl -> C#CCSc1nnoc1Cl + Cl | chlorination of the aromatic ring | -1.062 | -1.030 |
| C#CCSc1conn1 + ClCl -> C#CC(Cl)Sc1conn1 + Cl | chlorination of a saturated carbon | -1.049 | -1.024 |
| C#CCSc1conn1 + OO -> C#CCS(=O)c1conn1 + O | oxidation of the sulfur atom with hydrogen peroxide | -2.018 | -1.958 |
| C#CCSc1conn1 + O[N+](=O)[O-] -> C#CCSc1nnoc1[N+](=O)[O-] + O | nitration of the aromatic ring with nitric acid | -0.736 | -0.653 |
| C#CCSc1conn1 + C -> C#CC + CSc1conn1 | exchange of groups with methane | 0.042 | -0.021 |
| C#CCSc1conn1 + [H][H] -> C=CCSc1conn1 | hydrogenation of the C#C bond to C=C | -1.861 | -1.474 |